Conformers (calculated, isolated molecules, atoms numbered as in the SMILES, hydrogens last, machine-learned potential, ±0.4 kJ/mol)

COC(=O)O[C@H]1NC[C@H](C=O)[C@@H]2CC[C@@H](C)[C@H]21:

| conformer | shape | energy above the lowest (kJ/mol) |
| --- | --- | --- |
| 1 | C1-O2-C3-O4 0°; O2-C3-O5-C6 -180°; C3-O5-C6-N7 71°; C8-C9-C10-O11 65°; O5 on C6 axial; C10 on C9 axial; C13 on C12 equatorial; C15 on C17 equatorial | 0.00 |
| 2 | C1-O2-C3-O4 -180°; O2-C3-O5-C6 -178°; C3-O5-C6-N7 69°; C8-C9-C10-O11 -130°; O5 on C6 axial; C10 on C9 axial; C13 on C12 equatorial; C15 on C17 equatorial | 8.78 |
| 3 | C1-O2-C3-O4 0°; O2-C3-O5-C6 -173°; C3-O5-C6-N7 94°; C8-C9-C10-O11 -11°; O5 on C6 axial; C10 on C9 axial; C13 on C12 equatorial; C15 on C17 equatorial | 9.24 |
| 4 | C1-O2-C3-O4 -2°; O2-C3-O5-C6 -2°; C3-O5-C6-N7 77°; C8-C9-C10-O11 -129°; O5 on C6 axial; C10 on C9 axial; C13 on C12 equatorial; C15 on C17 equatorial | 11.00 |
| 5 | C1-O2-C3-O4 -1°; O2-C3-O5-C6 1°; C3-O5-C6-N7 75°; C8-C9-C10-O11 160°; O5 on C6 axial; C10 on C9 axial; C13 on C12 equatorial; C15 on C17 equatorial | 12.37 |

COC(=O)OC/C(=N/O)[C@H](O)[C@H](NC(C)=O)[C@@H]1CCSC1:

| conformer | shape | energy above the lowest (kJ/mol) |
| --- | --- | --- |
| 1 | C1-O2-C3-O4 0°; O2-C3-O5-C6 -178°; C3-O5-C6-C7 64°; O5-C6-C7-N8 62°; C7-N8-O9-H27 178°; hydrogen bond O11-H···O4 1.89 Å | 0.00 |
| 2 | C1-O2-C3-O4 7°; O2-C3-O5-C6 -179°; C3-O5-C6-C7 -76°; O5-C6-C7-N8 153°; C7-N8-O9-H27 -179°; hydrogen bond O11-H···O9 1.91 Å | 7.21 |
| 3 | C1-O2-C3-O4 0°; O2-C3-O5-C6 175°; C3-O5-C6-C7 -86°; O5-C6-C7-N8 129°; C7-N8-O9-H27 175° | 7.48 |
| 4 | C1-O2-C3-O4 0°; O2-C3-O5-C6 -179°; C3-O5-C6-C7 170°; O5-C6-C7-N8 125°; C7-N8-O9-H27 173°; hydrogen bond O11-H···O9 2.01 Å | 18.31 |
| 5 | C1-O2-C3-O4 0°; O2-C3-O5-C6 178°; C3-O5-C6-C7 -178°; O5-C6-C7-N8 -13°; C7-N8-O9-H27 172° | 23.97 |

COC(=O)OC[C@H]1CCCC[C@@H]1C(N)=O:

| conformer | shape | energy above the lowest (kJ/mol) |
| --- | --- | --- |
| 1 | C1-O2-C3-O4 0°; O2-C3-O5-C6 -179°; C3-O5-C6-C7 -177°; O5-C6-C7-C8 62°; C11-C12-C13-N14 111°; C6 on C7 equatorial; C13 on C12 equatorial | 0.00 |
| 2 | C1-O2-C3-O4 179°; O2-C3-O5-C6 -180°; C3-O5-C6-C7 77°; O5-C6-C7-C8 69°; C11-C12-C13-N14 -98°; C6 on C7 equatorial; C13 on C12 equatorial; hydrogen bond N14-H···O4 2.07 Å | 3.12 |
| 3 | C1-O2-C3-O4 -10°; O2-C3-O5-C6 -6°; C3-O5-C6-C7 -75°; O5-C6-C7-C8 -166°; C11-C12-C13-N14 107°; C6 on C7 equatorial; C13 on C12 equatorial | 4.92 |
| 4 | C1-O2-C3-O4 0°; O2-C3-O5-C6 180°; C3-O5-C6-C7 -175°; O5-C6-C7-C8 63°; C11-C12-C13-N14 -68°; C6 on C7 equatorial; C13 on C12 equatorial | 6.45 |
| 5 | C1-O2-C3-O4 -1°; O2-C3-O5-C6 179°; C3-O5-C6-C7 -105°; O5-C6-C7-C8 63°; C11-C12-C13-N14 -65°; C6 on C7 equatorial; C13 on C12 equatorial | 6.76 |